Calculated bond strengths (isolated molecules, 298.15 K, some bonds left out, machine-learned potential, ±2 kJ/mol)

O=[N+]([O-])c1ccc2ccoc2c1:

| bond | radicals formed | bond dissociation enthalpy (kJ/mol) |
| --- | --- | --- |
| C-N | O=[N+][O-] + [c]1ccc2ccoc2c1 | 310 |
| C-H | O=[N+]([O-])c1c[c]c2ccoc2c1 + [H] | 478 |
| C-H | O=[N+]([O-])c1[c]cc2ccoc2c1 + [H] | 485 |
| C-H | O=[N+]([O-])c1[c]c2occc2cc1 + [H] | 494 |
| C-H | O=[N+]([O-])c1ccc2c[c]oc2c1 + [H] | 502 |
| C-H | O=[N+]([O-])c1ccc2[c]coc2c1 + [H] | 505 |

C[Si](C)(C)c1cccnc1-c1ccc(N)cc1:

| bond | radicals formed | bond dissociation enthalpy (kJ/mol) |
| --- | --- | --- |
| C-Si | [CH3] + C[Si](C)c1cccnc1-c1ccc(N)cc1 | 376 |
| N-H | C[Si](C)(C)c1cccnc1-c1ccc([NH])cc1 + [H] | 379 |
| C-Si | C[Si](C)C + Nc1ccc(-c2[c]cccn2)cc1 | 416 |
| C-H | [CH2][Si](C)(C)c1cccnc1-c1ccc(N)cc1 + [H] | 423 |
| C-N | C[Si](C)(C)c1cccnc1-c1cc[c]cc1 + [NH2] | 437 |
| C-H | C[Si](C)(C)c1cc[c]nc1-c1ccc(N)cc1 + [H] | 445 |
| C-H | C[Si](C)(C)c1[c]ccnc1-c1ccc(N)cc1 + [H] | 457 |
| C-H | C[Si](C)(C)c1cccnc1-c1[c]cc(N)cc1 + [H] | 465 |
| C-C | C[Si](C)(C)c1[c]nccc1 + Nc1cc[c]cc1 | 467 |
| C-H | C[Si](C)(C)c1c[c]cnc1-c1ccc(N)cc1 + [H] | 473 |
| C-H | C[Si](C)(C)c1cccnc1-c1c[c]c(N)cc1 + [H] | 473 |

C#CCCC(Cl)P(C)C:

| bond | radicals formed | bond dissociation enthalpy (kJ/mol) |
| --- | --- | --- |
| C-P | C#CCC[CH]Cl + C[P]C | 298 |
| C-P | C#CCCC(Cl)[P]C + [CH3] | 315 |
| C-C | C#C[CH2] + [CH2]C(Cl)P(C)C | 331 |
| C-Cl | C#CCC[CH]P(C)C + [Cl] | 341 |
| C-C | C#CC[CH2] + CP(C)[CH]Cl | 361 |
| C-H | C#C[CH]CC(Cl)P(C)C + [H] | 377 |
| C-H | C#CCC[C](Cl)P(C)C + [H] | 394 |
| C-H | C#CCCC(Cl)P([CH2])C + [H] | 416 |
| C-H | C#CC[CH]C(Cl)P(C)C + [H] | 416 |
| C-C | [C]#C + [CH2]CC(Cl)P(C)C | 527 |
| C-H | [C]#CCCC(Cl)P(C)C + [H] | 557 |

CS(=O)(=O)CC=CC(N)=O:

| bond | radicals formed | bond dissociation enthalpy (kJ/mol) |
| --- | --- | --- |
| C-S | C[S](=O)=O + [CH2]C=CC(N)=O | 236 |
| C-S | [CH3] + NC(=O)C=CC[S](=O)=O | 307 |
| C-H | CS(=O)(=O)[CH]C=CC(N)=O + [H] | 368 |
| C-N | CS(=O)(=O)CC=C[C]=O + [NH2] | 418 |
| C-C | [CH]=CCS(C)(=O)=O + N[C]=O | 420 |
| C-H | [CH2]S(=O)(=O)CC=CC(N)=O + [H] | 436 |
| C-C | [CH2]S(C)(=O)=O + [CH]=CC(N)=O | 441 |
| C-H | CS(=O)(=O)C[C]=CC(N)=O + [H] | 453 |
| C-H | CS(=O)(=O)CC=[C]C(N)=O + [H] | 458 |
| N-H | CS(=O)(=O)CC=CC([NH])=O + [H] | 472 |

N#Cc1ccc([SiH2]OCCN)cc1:

| bond | radicals formed | bond dissociation enthalpy (kJ/mol) |
| --- | --- | --- |
| C-C | [CH2]O[SiH2]c1ccc(C#N)cc1 + [CH2]N | 345 |
| C-H | N#Cc1ccc([SiH2]OC[CH]N)cc1 + [H] | 385 |
| Si-H | N#Cc1ccc([SiH]OCCN)cc1 + [H] | 390 |
| C-H | N#Cc1ccc([SiH2]O[CH]CN)cc1 + [H] | 399 |
| C-O | N#Cc1ccc([SiH2][O])cc1 + [CH2]CN | 415 |
| N-H | N#Cc1ccc([SiH2]OCC[NH])cc1 + [H] | 425 |
| C-Si | N#Cc1cc[c]cc1 + NCCO[SiH2] | 429 |
| C-H | N#Cc1c[c]c([SiH2]OCCN)cc1 + [H] | 472 |
| C-H | N#Cc1[c]cc([SiH2]OCCN)cc1 + [H] | 478 |
| O-Si | N#Cc1ccc([SiH2])cc1 + NCC[O] | 479 |
| C-C | [C]#N + NCCO[SiH2]c1cc[c]cc1 | 558 |

CC(=O)NC1CC(CN)CO1:

| bond | radicals formed | bond dissociation enthalpy (kJ/mol) |
| --- | --- | --- |
| C-C | CC(=O)NC1C[CH]CO1 + [CH2]N | 340 |
| C-N | [CH2]C1COC(NC(C)=O)C1 + [NH2] | 358 |
| C-C | [CH3] + NCC1COC(N[C]=O)C1 | 368 |
| C-H | CC(=O)NC1CC([CH]N)CO1 + [H] | 386 |
| C-H | CC(=O)N[C]1CC(CN)CO1 + [H] | 388 |
| C-N | CC([NH])=O + NCC1C[CH]OC1 | 396 |
| C-H | CC(=O)NC1CC(CN)[CH]O1 + [H] | 398 |
| C-N | C[C]=O + [NH]C1CC(CN)CO1 | 401 |
| C-H | CC(=O)NC1C[C](CN)CO1 + [H] | 407 |
| C-H | [CH2]C(=O)NC1CC(CN)CO1 + [H] | 411 |
| C-H | CC(=O)NC1[CH]C(CN)CO1 + [H] | 416 |
| N-H | CC(=O)NC1CC(C[NH])CO1 + [H] | 417 |
| N-H | CC(=O)[N]C1CC(CN)CO1 + [H] | 449 |

Sc1ncc(Br)cn1:

| bond | radicals formed | bond dissociation enthalpy (kJ/mol) |
| --- | --- | --- |
| C-Br | Sc1nc[c]cn1 + [Br] | 345 |
| C-S | [SH] + Brc1cn[c]nc1 | 367 |
| S-H | [S]c1ncc(Br)cn1 + [H] | 375 |
| C-H | Sc1n[c]c(Br)cn1 + [H] | 452 |

C#CCNC(=O)CC#C:

| bond | radicals formed | bond dissociation enthalpy (kJ/mol) |
| --- | --- | --- |
| C-C | C#CCN[C]=O + C#C[CH2] | 325 |
| C-H | C#C[CH]NC(=O)CC#C + [H] | 344 |
| C-N | C#C[CH2] + C#CCC([NH])=O | 357 |
| C-H | C#C[CH]C(=O)NCC#C + [H] | 363 |
| C-N | C#CC[NH] + C#CC[C]=O | 417 |
| N-H | C#CC[N]C(=O)CC#C + [H] | 464 |
| C-C | [C]#C + C#CCC(=O)N[CH2] | 485 |
| C-C | C#CCNC([CH2])=O + [C]#C | 511 |
| C-H | [C]#CCC(=O)NCC#C + [H] | 559 |
| C-H | [C]#CCNC(=O)CC#C + [H] | 560 |